Vibrations (computed, gas phase, harmonic)

**CNc1ccc(Oc2cccc(C(=O)O)c2NO)c(N(C)C)n1, C15H18N4O4**

Frequencies (harmonic, cm-1): 26, 36, 47, 66, 77, 97, 107, 133, 145, 150, 175, 185, 192, 216, 220, 239, 243, 265, 312, 317, 336, 342, 376, 391, 398, 409, 423, 449, 485, 507, 528, 558, 560, 572, 604, 618, 631, 661, 696, 705, 711, 762, 768, 772, 791, 806, 821, 823, 850, 906, 916, 941, 956, 966, 989, 1004, 1068, 1074, 1096, 1096, 1117, 1126, 1154, 1166, 1172, 1181, 1191, 1196, 1230, 1235, 1256, 1266, 1285, 1299, 1314, 1323, 1366, 1394, 1430, 1445, 1457, 1467, 1480, 1489, 1489, 1490, 1500, 1508, 1511, 1514, 1519, 1529, 1542, 1567, 1631, 1635, 1648, 1658, 1771, 2998, 3017, 3022, 3100, 3100, 3107, 3146, 3152, 3168, 3188, 3194, 3202, 3209, 3231, 3439, 3542, 3639, 3778
Zero-point energy: 864 kJ/mol
Entropy at 298.15 K (vibrations below 60 cm^-1 counted as 60): 631.9 J/(mol K)
Rotational constants (GHz): 0.429, 0.160, 0.156

**CC(=O)OCC(=O)NCc1ccc(F)cc1, C11H12FNO3**

Frequencies (harmonic, cm-1): 14, 16, 35, 50, 71, 87, 116, 141, 205, 242, 253, 293, 338, 364, 409, 422, 427, 472, 493, 555, 600, 616, 644, 648, 667, 725, 772, 786, 834, 848, 855, 869, 880, 960, 986, 991, 1018, 1031, 1036, 1075, 1085, 1114, 1115, 1178, 1236, 1263, 1266, 1274, 1281, 1322, 1338, 1349, 1389, 1397, 1417, 1452, 1479, 1483, 1487, 1488, 1552, 1580, 1644, 1659, 1744, 1782, 3068, 3073, 3089, 3130, 3144, 3176, 3180, 3186, 3193, 3215, 3215, 3575
Zero-point energy: 577 kJ/mol
Entropy at 298.15 K (vibrations below 60 cm^-1 counted as 60): 524.9 J/(mol K)
Rotational constants (GHz): 0.758, 0.312, 0.268

**NC[C@H](O)/C=C\Br, C4H8BrNO**

Frequencies (harmonic, cm-1): 50, 101, 156, 200, 254, 302, 397, 485, 495, 573, 592, 690, 714, 834, 931, 944, 988, 1050, 1086, 1129, 1172, 1217, 1299, 1322, 1326, 1368, 1408, 1451, 1501, 1660, 1675, 2994, 3028, 3095, 3170, 3236, 3516, 3606, 3729
Zero-point energy: 321 kJ/mol
Entropy at 298.15 K (vibrations below 60 cm^-1 counted as 60): 382.2 J/(mol K)
Rotational constants (GHz): 3.281, 0.818, 0.710

**C=C/C=C(\B(O)O)C(=O)Cc1ccccc1, C12H13BO3**

Frequencies (harmonic, cm-1): 21, 23, 47, 63, 113, 120, 149, 183, 212, 226, 295, 308, 343, 371, 395, 411, 440, 476, 500, 518, 572, 620, 634, 651, 705, 712, 715, 743, 768, 839, 855, 862, 925, 932, 949, 964, 971, 990, 991, 1008, 1019, 1041, 1048, 1051, 1101, 1134, 1155, 1174, 1202, 1218, 1223, 1296, 1300, 1321, 1334, 1342, 1369, 1411, 1446, 1463, 1486, 1492, 1533, 1612, 1632, 1652, 1669, 1684, 3066, 3119, 3143, 3151, 3164, 3179, 3188, 3197, 3209, 3226, 3247, 3609, 3846
Zero-point energy: 606 kJ/mol
Entropy at 298.15 K (vibrations below 60 cm^-1 counted as 60): 514.3 J/(mol K)
Rotational constants (GHz): 0.772, 0.345, 0.272